Interaction energies, calculated (gas phase, molecules kept rigid in the shapes that they have in contact, zero with the same shapes far apart, from a machine-learned potential, ±0.4 kJ/mol)

**C=CC(C)(C)C and formaldehyde (C=O), C···C**

| distance (Å) | energy (kJ/mol) |
| --- | --- |
| 2.79 | -7.1 |
| 2.99 | -11.4 |
| 3.19 | -12.4 |
| 3.39 | -11.8 |
| 3.59 | -10.5 |
| 3.89 | -8.4 |
| 4.19 | -6.5 |
| 4.69 | -4.0 |
| 5.19 | -2.5 |
| 6.19 | -1.0 |
| 7.19 | -0.5 |
| 9.19 | -0.2 |

**N-methylacetamide (CNC(C)=O) and carbon disulfide (S=C=S), C···S**

| distance (Å) | energy (kJ/mol) |
| --- | --- |
| 3.05 | -6.7 |
| 3.25 | -13.1 |
| 3.45 | -14.6 |
| 3.65 | -13.8 |
| 3.85 | -12.2 |
| 4.15 | -9.4 |
| 4.45 | -7.0 |
| 4.95 | -4.2 |
| 5.45 | -2.4 |
| 6.45 | -1.0 |
| 7.45 | -0.4 |
| 9.45 | -0.1 |

**FCCN=C=S and c1cnc[nH]1, S···H**

| distance (Å) | energy (kJ/mol) |
| --- | --- |
| 2.28 | -24.0 |
| 2.48 | -33.9 |
| 2.68 | -36.3 |
| 2.88 | -35.0 |
| 3.08 | -31.9 |
| 3.38 | -26.6 |
| 3.68 | -21.6 |
| 4.18 | -15.0 |
| 4.68 | -10.4 |
| 5.68 | -4.9 |
| 6.68 | -2.5 |
| 8.68 | -0.9 |

**CCCC(N)=S and aniline (Nc1ccccc1), H···N**

| distance (Å) | energy (kJ/mol) |
| --- | --- |
| 1.70 | -16.9 |
| 1.90 | -33.3 |
| 2.10 | -36.9 |
| 2.30 | -34.8 |
| 2.50 | -30.6 |
| 2.80 | -23.8 |
| 3.10 | -18.0 |
| 3.60 | -11.4 |
| 4.10 | -7.4 |
| 5.10 | -3.5 |
| 6.10 | -1.9 |
| 8.10 | -0.8 |